**Computed geometry (isolated molecules, Å, at the energy minimum)**

30
C10H13NO5S
H -0.67 2.12 3.36
C -1.07 1.18 3.01
H 2.17 -2.88 -3.85
H 3.56 -2.69 -1.13
H -0.72 0.37 3.65
H 1.97 -4.11 -0.59
H -0.85 2.03 -1.61
H -2.16 1.25 3.11
C 0.56 -0.41 -0.01
H -3.92 1.93 -0.15
C -0.66 0.91 1.59
C 1.44 -1.60 -0.26
C -1.03 1.71 0.50
O -1.98 3.86 -0.59
C 3.07 -2.74 -3.24
C -0.57 1.40 -0.78
O 1.80 -1.72 -1.53
H 0.49 -0.84 2.08
H 3.78 -3.52 -3.48
O -1.76 3.80 1.88
O 1.78 -2.35 0.63
H -3.76 1.83 1.64
H 3.50 -1.77 -3.46
C -3.69 2.47 0.77
O 2.08 -4.04 -1.54
C 0.15 -0.17 1.30
N 0.21 0.35 -1.05
C 2.70 -2.84 -1.79
H -4.35 3.33 0.88
S -2.06 3.14 0.65
SMILES: Cc1cc(C(=O)O[C@H](C)O)ncc1S(C)(=O)=O

35
C14H13N5O3
N -2.04 -0.70 -2.93
C 0.73 0.73 3.50
C 1.37 -2.60 -0.17
C -0.08 1.10 0.37
N 1.80 -2.99 1.00
H 2.91 0.02 0.93
H -4.57 1.02 -2.28
N -0.53 2.58 3.08
H 1.57 -2.12 -3.10
C -4.23 -0.01 -2.21
O -0.76 0.87 1.52
H 1.75 -0.54 -3.84
H -2.74 1.01 -0.13
C -2.15 0.51 -0.88
N 0.18 2.72 4.22
H 0.08 3.57 4.74
H -4.49 -0.53 -3.13
C 1.43 -0.46 -1.70
C 1.75 -1.26 -0.47
H -4.75 -0.48 -1.38
H 1.16 -0.25 3.39
O 2.49 -1.90 1.52
O 0.93 1.74 0.29
C 0.94 1.65 4.51
C -0.08 -0.25 -1.78
H 0.80 -3.29 -0.78
H 1.56 1.61 5.39
H 3.07 -1.21 -2.86
C 1.99 -1.12 -2.96
C -0.78 0.45 -0.77
N -0.71 -0.80 -2.80
C -2.75 -0.07 -2.00
H 1.89 0.52 -1.58
C 2.43 -0.89 0.64
C -0.18 1.38 2.66
SMILES: Cc1cc(C(=O)Oc2cc[nH]n2)c([C@H](C)c2cnoc2)nn1

30
C13H9FN4O2S
O 3.76 -3.65 -1.96
C 2.89 -1.79 -1.19
C 0.89 1.23 -0.38
C -2.21 1.29 1.80
O 3.61 0.41 -0.92
N -3.93 1.40 0.01
C 2.73 -0.40 -0.72
S -5.11 -0.68 0.29
H -1.88 2.93 -0.55
H 1.96 -4.68 -2.11
C -3.39 0.73 1.07
N 1.84 -2.69 -1.38
H -0.82 -0.98 2.25
N -3.92 -0.44 1.36
N -4.91 0.74 -0.53
H 1.41 1.84 -1.11
H -0.26 3.46 -1.01
C 4.05 -2.39 -1.55
H -0.84 3.72 0.63
C 2.41 -3.74 -1.83
C 1.46 -0.01 -0.06
H 5.08 -2.08 -1.57
C 0.81 -0.78 0.90
C -0.36 -0.35 1.50
H -2.25 0.91 2.82
C -0.92 0.87 1.15
C -0.85 3.02 -0.21
F 1.35 -1.93 1.30
H -2.31 2.37 1.83
C -0.29 1.68 0.19
SMILES: Cc1cc(C(=O)c2cocn2)c(F)cc1Cc1nnsn1

38
C11H16BN5O5
C -1.45 1.38 1.79
H 0.77 -2.17 4.85
O 1.05 -2.32 1.19
H -0.11 1.56 -5.53
H -1.59 1.88 -0.06
H -0.89 -3.22 -0.32
C -1.30 -0.66 0.56
B 1.05 -1.35 0.23
H -1.88 -2.33 -1.49
H -0.80 2.65 -2.85
N -0.48 1.72 -2.69
C 0.45 -0.24 -2.86
H 1.78 -2.28 1.81
H 1.25 2.38 -4.77
C 0.74 0.66 3.57
C -0.23 -0.11 -1.62
H -0.24 -2.82 -1.91
O -0.63 0.36 1.31
H -1.53 -1.49 1.23
H 2.87 -0.69 0.51
N 2.06 -1.08 3.64
O -2.06 2.10 0.77
C -0.34 -1.13 -0.53
H 1.01 -1.09 -3.21
C 0.27 0.95 -3.52
C -0.87 -2.46 -1.10
H 1.41 0.70 -5.29
H -2.22 -0.27 0.13
O 1.92 0.23 3.13
N 0.43 1.98 3.33
O 2.12 -0.57 -0.07
H -2.24 0.98 2.44
C 0.96 -1.24 4.33
C -0.55 2.30 2.59
H -0.78 3.36 2.50
C 0.73 1.43 -4.85
N 0.10 -0.18 4.33
N -0.79 1.09 -1.54
SMILES: Cc1cc([C@](C)(CO[C@H](O)/C=N\c2ncno2)B(O)O)n[nH]1

38
C11H16BN5O5
O -0.89 -1.07 -2.81
H 2.98 -2.05 -2.46
N -1.04 1.77 1.08
N -3.17 0.85 1.68
H -1.14 2.26 -0.94
H 1.44 1.57 0.59
N -4.44 2.62 1.08
C -0.03 -1.32 1.97
C 2.40 -2.15 -1.54
C 0.57 -1.17 -0.16
H 0.57 -0.89 -4.70
O 1.26 1.44 -1.45
H 2.75 0.35 -0.50
B 0.46 -1.01 -2.77
H -1.24 -1.11 -1.91
C 1.08 -1.31 1.15
H 3.09 -2.11 -0.69
C -0.54 2.04 -0.06
C -2.42 1.78 1.19
N -1.10 -1.22 1.16
H 2.10 -1.40 1.46
H 2.77 0.37 -2.27
C -0.17 -1.39 3.45
O 1.28 3.43 -0.32
C 1.35 -1.03 -1.44
H -5.32 0.93 1.88
H 2.15 3.49 -0.71
N -0.76 -1.10 -0.14
H 1.92 -3.12 -1.53
O 1.17 -0.92 -3.94
C 0.95 2.07 -0.25
C -4.42 1.42 1.58
H -0.78 -0.57 3.82
H 0.81 -1.34 3.92
C 2.13 0.30 -1.40
H -2.04 -0.97 1.43
H -0.65 -2.33 3.75
O -3.09 2.87 0.81
SMILES: Cc1cc([C@](C)(CO[C@@H](O)/C=N/c2ncno2)B(O)O)n[nH]1

38
C11H16BN5O5
H 5.03 -3.96 0.93
O -0.52 0.62 2.86
O 0.81 -1.22 3.43
N 2.51 -0.80 0.37
H -3.49 1.82 0.70
H 3.80 -4.98 0.20
H -1.91 -1.76 1.09
O -2.79 5.43 -1.50
C 4.28 -4.01 0.15
N -2.41 3.61 -2.69
H -1.68 4.75 -4.38
C -2.08 4.75 -3.37
C -2.84 4.10 -1.56
C -2.96 2.33 -0.11
C 3.27 -2.93 0.31
H 1.34 -3.85 0.82
C 1.93 -2.97 0.63
C -0.15 0.01 -0.06
N 3.57 -1.62 0.17
H -0.24 -0.44 -1.05
H -1.00 0.99 2.11
N -2.27 5.86 -2.73
C 0.15 -1.06 0.99
C 1.50 -1.62 0.66
H 4.79 -3.93 -0.81
B 0.15 -0.50 2.48
H -0.73 -2.95 1.64
H 4.45 -1.22 -0.08
H -0.92 -2.62 -0.09
N -3.41 3.46 -0.48
C -1.79 1.58 -0.70
O -2.19 0.90 -1.86
H 0.71 -0.83 4.30
H -0.96 2.27 -0.93
C -0.92 -2.17 0.90
H 0.64 0.76 -0.08
O -1.40 0.66 0.27
H -2.28 1.58 -2.54
SMILES: Cc1cc([C@](C)(CO[C@@H](O)/C=N\c2ncno2)B(O)O)n[nH]1